Geometry and vibrations, calculated (isolated molecules, Å, at the energy minimum)

C[C@H]1[C@@H](OC(N)=O)CC[C@H]1[C@](C)(c1cnnc(Cl)c1)C(F)F, C14H18ClF2N3O2:

40
C[C@H]1[C@@H](OC(N)=O)CC[C@H]1[C@](C)(c1cnnc(Cl)c1)C(F)F C14H18ClF2N3O2
Cl -1.825 1.097 4.665
C 1.251 -0.708 -1.644
C -0.518 0.816 -2.067
H 0.280 -0.468 -3.573
C 1.007 0.780 1.398
H -1.199 1.332 -2.740
H -0.577 -3.533 0.475
C -0.720 0.942 3.351
C 0.657 0.153 -2.758
H -1.707 -0.901 -2.053
N 0.022 1.998 3.090
H -1.381 -1.045 2.894
H -2.680 -0.644 0.254
H 1.113 4.644 -0.742
H -1.806 0.884 0.404
N 0.911 3.681 -0.554
N 0.913 1.901 2.098
F 1.867 -2.542 2.102
H 0.918 3.340 0.395
C 1.669 -2.139 0.819
H -0.566 -2.945 2.133
H 2.465 -1.441 0.568
O 0.185 3.334 -2.689
H 1.356 0.874 -3.175
C 0.185 -0.345 1.576
C 0.337 2.968 -1.548
C -1.171 -0.327 -1.294
C -0.723 -2.653 1.097
O -0.035 1.748 -1.085
F 1.818 -3.239 0.035
H -1.752 -2.323 0.977
C 0.028 -1.251 -0.855
C -2.215 0.168 -0.301
H 1.874 -1.518 -2.018
C 0.259 -1.560 0.661
H -0.182 -2.236 -1.273
H -3.006 0.674 -0.855
C -0.697 -0.255 2.630
H 1.762 0.815 0.630
H 1.885 -0.074 -1.029

Harmonic vibrations (cm^-1): 29, 40, 58, 74, 86, 89, 106, 125, 151, 162, 182, 210, 220, 223, 250, 264, 279, 285, 306, 318, 342, 344, 364, 389, 408, 442, 449, 460, 485, 514, 538, 555, 617, 624, 630, 670, 674, 721, 729, 762, 786, 797, 855, 857, 907, 913, 916, 942, 946, 950, 984, 1007, 1021, 1039, 1045, 1063, 1082, 1093, 1101, 1109, 1125, 1133, 1138, 1162, 1173, 1188, 1214, 1224, 1233, 1238, 1274, 1301, 1330, 1333, 1342, 1355, 1360, 1376, 1381, 1394, 1398, 1408, 1412, 1420, 1430, 1445, 1495, 1501, 1510, 1511, 1516, 1526, 1565, 1624, 1641, 1805, 3032, 3052, 3055, 3061, 3065, 3083, 3113, 3116, 3117, 3123, 3135, 3143, 3151, 3160, 3234, 3236, 3545, 3733
Zero-point energy: 8.693 eV
Entropy at 298.15 K (vibrations below 60 cm^-1 counted as 60): 618.1 J/(mol K)
Rotational constants (GHz): 0.299, 0.243, 0.167

CC(=O)O[C@H]1NC(=O)[C@H]1C(C)C, C8H13NO3:

25
CC(=O)O[C@H]1NC(=O)[C@H]1C(C)C C8H13NO3
C 1.906 -0.835 0.874
O 0.078 1.016 -0.921
C -1.993 -0.328 0.958
C -0.641 1.118 0.309
H -0.416 2.081 0.760
H 0.386 -2.350 2.602
H 0.808 -3.339 1.205
H 0.376 0.837 -3.513
C 0.554 1.819 -3.080
C -0.479 -0.148 1.189
H -0.277 0.110 2.230
H 0.272 2.595 -3.781
H 2.124 0.050 0.279
C -0.250 1.964 -1.826
H 0.243 -1.468 -0.319
N -2.040 0.815 0.195
C 0.171 -2.523 1.545
H 2.571 -1.635 0.551
H 2.135 -0.613 1.918
O -2.837 -1.110 1.300
C 0.449 -1.262 0.734
H -2.793 1.348 -0.207
H 1.614 1.889 -2.845
O -1.092 2.800 -1.618
H -0.869 -2.830 1.461

Harmonic vibrations (cm^-1): 48, 62, 72, 90, 99, 134, 152, 223, 229, 250, 295, 324, 367, 378, 450, 508, 532, 574, 609, 664, 700, 814, 832, 913, 922, 940, 945, 982, 1013, 1022, 1051, 1074, 1097, 1147, 1178, 1189, 1213, 1219, 1277, 1290, 1309, 1354, 1390, 1398, 1404, 1407, 1421, 1426, 1480, 1487, 1496, 1500, 1512, 1521, 1798, 1861, 3030, 3032, 3046, 3066, 3070, 3102, 3108, 3117, 3123, 3132, 3140, 3183, 3630
Zero-point energy: 5.667 eV
Entropy at 298.15 K (vibrations below 60 cm^-1 counted as 60): 476.1 J/(mol K)
Rotational constants (GHz): 1.385, 0.665, 0.496

C[S@](=O)C1=CCC[C@@H]1c1ccncc1, C11H13NOS:

27
C[S@](=O)C1=CCC[C@@H]1c1ccncc1 C11H13NOS
H -1.522 1.750 0.764
C 1.201 0.108 2.576
H -2.349 0.258 1.323
C -2.406 1.121 0.664
C 0.330 0.177 -1.125
H 1.208 -0.831 -2.822
C 1.976 2.066 1.727
C 0.311 -2.265 -1.485
H 0.163 -1.228 1.258
C 1.139 -0.994 -1.747
H 1.646 2.457 -0.359
S -2.561 0.541 -1.031
H 0.639 -2.794 -0.586
C 0.835 0.556 0.247
C -1.067 -0.407 -1.111
H 2.488 3.003 1.904
H 1.093 -0.534 3.441
C 1.501 1.759 0.456
H 0.385 1.063 -1.760
H 2.149 -1.046 -1.346
H -3.305 1.699 0.865
N 1.837 1.265 2.784
C -1.082 -1.727 -1.305
O -3.686 -0.420 -1.044
H -1.988 -2.316 -1.324
C 0.688 -0.286 1.347
H 0.377 -2.975 -2.309

Harmonic vibrations (cm^-1): 29, 50, 70, 115, 155, 169, 203, 245, 264, 272, 313, 327, 381, 385, 474, 517, 564, 619, 676, 691, 699, 764, 789, 834, 849, 868, 888, 894, 932, 949, 969, 978, 982, 1005, 1009, 1036, 1048, 1077, 1092, 1107, 1121, 1165, 1219, 1234, 1242, 1254, 1260, 1288, 1322, 1330, 1336, 1352, 1385, 1447, 1450, 1469, 1487, 1504, 1530, 1609, 1644, 1658, 3034, 3044, 3052, 3067, 3091, 3121, 3153, 3159, 3170, 3172, 3187, 3192, 3214
Zero-point energy: 5.967 eV
Entropy at 298.15 K (vibrations below 60 cm^-1 counted as 60): 472.6 J/(mol K)
Rotational constants (GHz): 0.981, 0.466, 0.378

N#CCC(=C=O)CBr, C5H4BrNO:

12
N#CCC(=C=O)CBr C5H4BrNO
H 0.367 2.003 0.478
C -1.114 0.808 -1.244
H -0.889 -1.749 -1.212
C 0.282 0.496 1.923
N 0.061 0.114 2.991
Br 1.600 -1.810 -1.301
C -0.291 0.165 -0.439
H 1.609 0.764 0.338
H -0.181 -1.788 0.419
C -0.151 -1.306 -0.554
O -1.845 1.371 -1.946
C 0.551 0.933 0.548

Harmonic vibrations (cm^-1): 37, 66, 114, 154, 177, 316, 353, 354, 514, 547, 619, 673, 786, 884, 935, 938, 1146, 1226, 1245, 1262, 1328, 1444, 1468, 1488, 2195, 2298, 3053, 3102, 3116, 3178
Zero-point energy: 2.171 eV
Entropy at 298.15 K (vibrations below 60 cm^-1 counted as 60): 397.5 J/(mol K)
Rotational constants (GHz): 1.513, 0.907, 0.613

CC(=O)Oc1ccc(C)cn1, C8H9NO2:

20
CC(=O)Oc1ccc(C)cn1 C8H9NO2
C 1.227 -1.141 0.718
H -3.028 3.550 1.288
C 1.789 -3.158 -0.703
N -0.169 -0.005 -1.398
C 0.433 -1.197 -1.517
H -1.415 4.134 0.802
H 0.654 0.643 1.788
C 1.142 -1.820 -0.500
H 0.334 -1.678 -2.483
C -1.678 2.028 0.693
C 0.619 0.092 0.862
O -0.646 1.857 -0.181
C -2.210 3.423 0.588
O -2.080 1.167 1.424
H 2.873 -3.087 -0.608
H 1.765 -1.579 1.548
H 1.563 -3.553 -1.692
C -0.064 0.598 -0.238
H -2.549 3.604 -0.429
H 1.440 -3.877 0.037

Harmonic vibrations (cm^-1): 20, 55, 60, 87, 95, 186, 305, 320, 342, 427, 444, 505, 524, 597, 636, 666, 739, 786, 833, 869, 936, 947, 985, 1010, 1032, 1051, 1069, 1071, 1148, 1241, 1253, 1268, 1290, 1327, 1408, 1413, 1422, 1480, 1487, 1495, 1504, 1525, 1630, 1649, 1821, 3044, 3068, 3111, 3130, 3144, 3168, 3182, 3185, 3225
Zero-point energy: 4.291 eV
Entropy at 298.15 K (vibrations below 60 cm^-1 counted as 60): 434.3 J/(mol K)
Rotational constants (GHz): 3.584, 0.591, 0.548

CN(/C=N/O)c1nc(SCO)c(OC(F)(F)F)c2nc(Cl)oc12, C10H8ClF3N4O4S:

31
CN(/C=N/O)c1nc(SCO)c(OC(F)(F)F)c2nc(Cl)oc12 C10H8ClF3N4O4S
C -2.662 -0.476 -1.022
N 3.219 0.754 -0.582
O 2.645 0.148 2.366
H -0.111 -0.060 -3.253
F 3.489 2.177 1.976
O -1.597 -0.508 -4.999
H -2.228 -0.910 4.061
H -1.933 -1.777 1.426
C -0.276 -0.096 -0.629
N -0.536 -0.379 0.648
C 2.022 0.379 0.022
H -2.806 0.033 -0.076
H -2.178 0.122 2.612
S -0.041 -0.699 3.258
C 0.398 -0.267 1.610
C -1.108 -0.256 -2.885
O -2.272 -1.924 2.317
H -2.811 -1.548 -0.884
H -2.379 -0.745 -5.501
F 3.806 1.181 3.858
O 1.608 0.605 -2.156
C 2.946 1.371 2.880
N -1.323 -0.191 -1.521
Cl 3.908 1.285 -3.095
C -1.843 -0.819 3.049
C 1.034 0.279 -0.944
F 1.872 1.989 3.362
C 1.705 0.126 1.353
N -2.072 -0.538 -3.674
C 2.896 0.861 -1.820
H -3.373 -0.119 -1.759

Harmonic vibrations (cm^-1): 21, 28, 36, 44, 62, 76, 86, 97, 115, 139, 148, 154, 173, 183, 207, 212, 232, 249, 295, 325, 330, 341, 351, 373, 380, 405, 432, 452, 464, 480, 527, 551, 580, 618, 631, 643, 652, 674, 699, 701, 710, 761, 769, 795, 875, 911, 922, 946, 962, 974, 1004, 1075, 1086, 1130, 1152, 1204, 1211, 1225, 1228, 1248, 1267, 1308, 1309, 1324, 1331, 1342, 1383, 1425, 1435, 1447, 1473, 1476, 1494, 1497, 1535, 1568, 1640, 1652, 1701, 3049, 3051, 3136, 3140, 3184, 3219, 3750, 3851
Zero-point energy: 5.414 eV
Entropy at 298.15 K (vibrations below 60 cm^-1 counted as 60): 650.7 J/(mol K)
Rotational constants (GHz): 0.249, 0.178, 0.108